**Tautomeric equilibria (calculated, isolated molecules, 298.15 K, from a machine-learned potential, ±0.5 kcal/mol)**

tautomer A: tautomer B, ΔH (A to B) (kcal/mol), ΔG (A to B) (kcal/mol)
CC(=O)CNCCc1ccccc1: CC(O)=CNCCc1ccccc1, 5.8, 6.9
CC(=O)CNCCc1ccccc1: C=C(O)CNCCc1ccccc1, 8.6, 9.9
O=C(O)CC1CCCC1: OC(O)=CC1CCCC1, 26.0, 25.4
O=C(O)C(CCO)C1CO1: OCCC(=C(O)O)C1CO1, 19.7, 19.6